# Electron affinities of radicals, calculated (gas phase, 298.15 K, machine-learned potential, ±0.019 eV)

radical: anion; electron affinity (eV)
[NH]C(=O)CC=CBr: [NH-]C(=O)CC=CBr; 3.186
NC(=O)[CH]C=CBr: NC(=O)[CH-]C=CBr; 1.988